# Reaction enthalpies from bond strengths, calculated (isolated molecules, 298.15 K, bond dissociation enthalpies in kJ/mol, machine-learned potential, ±2 kJ/mol)

CC(=CCC#N)CC(=O)O + chloromethane, CCl -> CC=C(C)CC(=O)O + N#CCCl; broken C-C in CC(=CCC#N)CC(=O)O 391.6, C-Cl in chloromethane, CCl 349.7; formed C-C in CC=C(C)CC(=O)O 424.3, C-Cl in N#CCCl 297.3; ΔH 741.3 - 721.6 = 19.7 kJ/mol